# Computed geometry and vibrations of CN[C@@H]1[C@@H]([C@H](C(=O)C2CC2)C(C)(C)C)CC[C@H]1OC, C16H29NO2 (gas phase, Å, at the energy minimum)

Vibrational wavenumbers, cm⁻¹: 31, 40, 47, 60, 63, 83, 104, 127, 152, 175, 184, 193, 210, 238, 247, 261, 265, 272, 278, 281, 284, 300, 313, 338, 354, 394, 405, 424, 436, 473, 512, 537, 643, 685, 714, 742, 794, 804, 839, 840, 851, 871, 891, 901, 924, 933, 946, 951, 952, 961, 974, 990, 1019, 1042, 1048, 1054, 1065, 1080, 1093, 1094, 1112, 1120, 1127, 1129, 1140, 1156, 1175, 1182, 1185, 1193, 1213, 1215, 1225, 1233, 1247, 1256, 1268, 1289, 1305, 1316, 1328, 1342, 1349, 1353, 1374, 1394, 1401, 1402, 1407, 1420, 1431, 1459, 1459, 1476, 1486, 1486, 1491, 1495, 1497, 1498, 1502, 1506, 1509, 1510, 1518, 1519, 1527, 1532, 1728, 2938, 2963, 2997, 3018, 3024, 3025, 3030, 3033, 3052, 3054, 3060, 3066, 3076, 3094, 3100, 3104, 3105, 3108, 3113, 3122, 3124, 3133, 3148, 3148, 3150, 3198, 3241, 3254, 3520
Zero-point energy: 272.0 kcal/mol
Entropy at 298.15 K (vibrations below 60 cm^-1 counted as 60): 624.6 J/(mol K)
Rotational constants (GHz): 0.457, 0.306, 0.236

48
CN[C@@H]1[C@@H]([C@H](C(=O)C2CC2)C(C)(C)C)CC[C@H]1OC C16H29NO2
C 1.243 0.791 0.576
C -1.739 -0.509 3.239
H 0.335 4.939 -0.486
H 1.607 4.299 -1.542
C -1.986 -0.643 1.749
C -2.523 -2.166 -1.027
C -0.206 -2.715 -1.740
H -2.652 0.071 1.289
C -0.665 -0.548 -0.469
H 3.211 1.002 -1.287
H 1.429 -1.000 -0.572
H 0.309 1.305 -2.185
C 0.799 -0.110 -0.611
H 2.519 2.401 -2.114
H 0.060 -3.195 -0.798
H 1.957 -0.853 1.483
H -1.934 -1.594 -3.543
H -0.580 -0.494 -3.318
H 2.825 1.700 2.616
H 1.428 0.047 -2.713
H 1.966 4.654 0.161
C -1.197 -1.575 -1.519
H 0.378 1.094 1.188
O 0.766 2.997 -0.149
H -2.392 -2.771 -0.129
C -1.481 -0.880 -2.852
C 1.154 0.688 -1.876
H 1.460 0.774 3.247
H -2.947 -2.808 -1.800
H -3.643 -1.583 2.886
C -0.840 -1.116 0.933
H 3.102 0.096 3.281
H -0.652 -3.464 -2.396
H -2.181 -0.052 -2.720
N 2.252 0.109 1.375
C 2.300 1.587 -1.424
H -3.250 -1.382 -0.808
H -0.737 -0.749 3.562
O -0.051 -1.930 1.386
H -2.129 -2.609 2.725
C 2.408 0.697 2.698
H -2.220 0.318 3.738
C 1.200 4.282 -0.528
H 2.635 2.480 0.553
H -1.296 0.345 -0.544
C -2.576 -1.626 2.736
C 1.828 2.058 -0.055
H 0.710 -2.361 -2.214